**Conformers, calculated (gas phase, atoms numbered as in the SMILES, hydrogens last, machine-learned potential, ±0.4 kJ/mol)**

**O=C(Nc1ncncc1B(O)O)c1ccon1**

conformer,shape,ΔE (kJ/mol)
1,O1-C2-N3-C4 -11°; C2-N3-C4-N5 -150°; C8-C9-B10-O11 -120°; C9-B10-O11-H21 -179°; C9-B10-O12-H22 -174°,0.0
2,O1-C2-N3-C4 -1°; C2-N3-C4-N5 -5°; C8-C9-B10-O11 2°; C9-B10-O11-H21 -180°; C9-B10-O12-H22 -179°; hydrogen bond N3-H···O12 1.93 Å,10.4
3,O1-C2-N3-C4 -19°; C2-N3-C4-N5 -39°; C8-C9-B10-O11 164°; C9-B10-O11-H21 -1°; C9-B10-O12-H22 177°,14.7

**C=CN[C@@H](S)C=C**

conformer,shape,ΔE (kJ/mol)
1,C1-C2-N3-C4 15°; C2-N3-C4-S5 71°; N3-C4-S5-H13 -57°; N3-C4-C6-C7 10°,0.0
2,C1-C2-N3-C4 18°; C2-N3-C4-S5 152°; N3-C4-S5-H13 77°; N3-C4-C6-C7 -8°,2.3
3,C1-C2-N3-C4 142°; C2-N3-C4-S5 -70°; N3-C4-S5-H13 59°; N3-C4-C6-C7 -136°,7.8
4,C1-C2-N3-C4 14°; C2-N3-C4-S5 156°; N3-C4-S5-H13 73°; N3-C4-C6-C7 133°,8.1
5,C1-C2-N3-C4 -149°; C2-N3-C4-S5 161°; N3-C4-S5-H13 72°; N3-C4-C6-C7 -12°,8.8

16
C=CN[C@@H](S)C=C conformer 1, 0.0 kJ/mol
C -1.4806 -1.3703 -1.4893
C -1.5677 -0.8839 -0.2451
N -0.5882 -0.2013 0.4624
C 0.5528 0.3220 -0.2160
S 0.1874 1.7824 -1.2970
C 1.6288 0.7675 0.7280
C 1.6377 0.5297 2.0374
H -2.3043 -1.9401 -1.8869
H -0.6086 -1.2467 -2.1143
H -2.4695 -1.0442 0.3305
H -0.9536 0.4239 1.1634
H 0.9482 -0.4558 -0.8687
H -0.7274 1.1516 -2.0440
H 2.4415 1.3170 0.2691
H 0.8512 -0.0335 2.5181
H 2.4523 0.8817 2.6524

16
C=CN[C@@H](S)C=C conformer 2, 2.3 kJ/mol
C -0.8724 1.3953 -1.4456
C -1.4144 1.0440 -0.2738
N -0.7990 0.3262 0.7445
C 0.6449 0.2339 0.7653
S 1.2378 0.0169 2.4710
C 1.1930 -0.8580 -0.1057
C 0.4416 -1.7665 -0.7222
H 0.1395 1.1395 -1.7205
H -1.4717 1.9337 -2.1615
H -2.4450 1.2916 -0.0561
H -1.1900 0.4886 1.6565
H 1.0889 1.1897 0.4566
H 0.9162 -1.2797 2.5525
H 2.2719 -0.8721 -0.1976
H 0.8940 -2.5385 -1.3269
H -0.6353 -1.7446 -0.6365

16
C=CN[C@@H](S)C=C conformer 3, 7.8 kJ/mol
C 0.9345 -1.8687 1.7571
C 0.2538 -1.1731 0.8428
N -0.5571 -0.0697 1.1109
C -0.5477 1.0144 0.1515
S 1.0203 1.9698 0.1202
C -1.0114 0.5140 -1.1897
C -0.4691 0.7868 -2.3726
H 1.4673 -2.7612 1.4725
H 0.9464 -1.5774 2.7988
H 0.2571 -1.4737 -0.1970
H -0.4360 0.2694 2.0541
H -1.2674 1.7551 0.5047
H 1.8016 0.9263 -0.1863
H -1.8928 -0.1149 -1.1284
H 0.4064 1.4136 -2.4614
H -0.9060 0.3894 -3.2771

16
C=CN[C@@H](S)C=C conformer 4, 8.1 kJ/mol
C 0.6852 0.9249 1.8502
C 0.3407 1.7012 0.8165
N -0.2049 1.2932 -0.3956
C -0.7376 -0.0489 -0.5149
S -1.9637 -0.0948 -1.8566
C 0.3447 -1.0564 -0.7575
C 0.4521 -2.2045 -0.0948
H 0.5655 -0.1466 1.8437
H 1.1338 1.3798 2.7182
H 0.5089 2.7691 0.8622
H -0.7881 1.9855 -0.8352
H -1.3063 -0.3313 0.3798
H -1.0720 -0.0042 -2.8512
H 1.0522 -0.7892 -1.5342
H -0.2467 -2.4664 0.6890
H 1.2363 -2.9115 -0.3197